Reaction thermochemistry, calculated (isolated molecules, 298.15 K, ±0.7 kcal/mol):

{"reaction": "O=[N+]([O-])c1ccc(C2CS2)cc1 + ClCl (chlorine) -> O=[N+]([O-])c1ccc(C2CS2)cc1Cl + Cl (hydrogen chloride)", "heat_of_reaction_kcal_per_mol": -23.8, "gibbs_energy_of_reaction_kcal_per_mol": -23.1, "log10_k": 16.9}
{"reaction": "O=[N+]([O-])c1ccc(C2CS2)cc1 + 3 [H][H] (hydrogen) -> Nc1ccc(C2CS2)cc1 + 2 O (water)", "heat_of_reaction_kcal_per_mol": -109.6, "gibbs_energy_of_reaction_kcal_per_mol": -106.4, "log10_k": 78.0}
{"reaction": "O=[N+]([O-])c1ccc(C2CS2)cc1 + O[N+](=O)[O-] (nitric acid) -> O=[N+]([O-])c1ccc(C2CS2)c([N+](=O)[O-])c1 + O (water)", "heat_of_reaction_kcal_per_mol": -25.7, "gibbs_energy_of_reaction_kcal_per_mol": -24.0, "log10_k": 17.6}
{"reaction": "O=[N+]([O-])c1ccc(C2CS2)cc1 + ClCl (chlorine) -> O=[N+]([O-])c1ccc(C2(Cl)CS2)cc1 + Cl (hydrogen chloride)", "heat_of_reaction_kcal_per_mol": -26.9, "gibbs_energy_of_reaction_kcal_per_mol": -26.1, "log10_k": 19.1}
{"reaction": "NCC1CCCC(O)N1 -> NCC1CCCC(=O)N1 + [H][H] (hydrogen)", "heat_of_reaction_kcal_per_mol": 1.7, "gibbs_energy_of_reaction_kcal_per_mol": -7.4, "log10_k": 5.4}
{"reaction": "NCC1CCCC(O)N1 + C (methane) -> CC1CCCC(O)N1 + CN (methylamine)", "heat_of_reaction_kcal_per_mol": 5.6, "gibbs_energy_of_reaction_kcal_per_mol": 3.6, "log10_k": -2.6}
{"reaction": "NCC1CCCC(O)N1 + ClCl (chlorine) -> NCC1NC(O)CCC1Cl + Cl (hydrogen chloride)", "heat_of_reaction_kcal_per_mol": -31.4, "gibbs_energy_of_reaction_kcal_per_mol": -30.9, "log10_k": 22.6}
{"reaction": "NCC1CCCC(O)N1 -> NCC1CCC=CN1 + O (water)", "heat_of_reaction_kcal_per_mol": 10.5, "gibbs_energy_of_reaction_kcal_per_mol": -1.0, "log10_k": 0.8}
{"reaction": "CC(=O)OC1CCCC(CO)N1 -> CC(=O)OC1CCCC(C=O)N1 + [H][H] (hydrogen)", "heat_of_reaction_kcal_per_mol": 18.3, "gibbs_energy_of_reaction_kcal_per_mol": 9.2, "log10_k": -6.7}
{"reaction": "CC(=O)OC1CCCC(CO)N1 + O (water) -> CC(=O)O (acetic acid) + OCC1CCCC(O)N1", "heat_of_reaction_kcal_per_mol": 3.4, "gibbs_energy_of_reaction_kcal_per_mol": 2.1, "log10_k": -1.6}
{"reaction": "CC(=O)OC1CCCC(CO)N1 + C (methane) -> CC(=O)OC1CCCC(C)N1 + CO (methanol)", "heat_of_reaction_kcal_per_mol": 4.8, "gibbs_energy_of_reaction_kcal_per_mol": 2.6, "log10_k": -1.9}
{"reaction": "CC(=O)OC1CCCC(CO)N1 -> C=C1CCCC(OC(C)=O)N1 + O (water)", "heat_of_reaction_kcal_per_mol": 3.0, "gibbs_energy_of_reaction_kcal_per_mol": -8.2, "log10_k": 6.0}